**Conformers of N#Cc1ccc(Cc2ccccc2)s1, calculated (gas phase, atoms numbered as in the SMILES, hydrogens last, machine-learned potential, ±0.004 eV)**

conformer: shape, ΔE (eV)
1: C5-C6-C7-C8 1°; C6-C7-C8-C9 -85°, 0.000
2: C5-C6-C7-C8 -143°; C6-C7-C8-C9 80°, 0.008
3: C5-C6-C7-C8 120°; C6-C7-C8-C9 -70°, 0.008
4: C5-C6-C7-C8 -71°; C6-C7-C8-C9 -78°, 0.032